Electron affinities of radicals, computed (gas phase, 298.15 K, ±2 kJ/mol):

radical	anion	electron affinity (kJ/mol)
[NH]c1c(Br)cccc1[N+](=O)[O-]	[NH-]c1c(Br)cccc1[N+](=O)[O-]	291
CC#C[C](C=O)C=CC1CO1	CC#C[C-](C=O)C=CC1CO1	215
[CH2]S(=O)(=O)c1ccc(Cl)o1	[CH2-]S(=O)(=O)c1ccc(Cl)o1	250
Fc1nc([S])cs1	Fc1nc([S-])cs1	249